Acidities of CN(C=C[Si](C)(C)C)CCC#N (computed, gas phase, 298.15 K, ±2 kJ/mol)

ion formed: atom | deprotonation enthalpy (kJ/mol)
CN(C=C[Si](C)(C)C)C[CH-]C#N: C | 1511